Reaction thermochemistry (calculated, gas phase, 298.15 K, ±4 kJ/mol)

| reaction | type | ΔH (kJ/mol) |
| --- | --- | --- |
| CCc1nc(C#N)cc(OC(C)=O)n1 + ClCl (chlorine) → CCc1nc(C#N)c(Cl)c(OC(C)=O)n1 + Cl (hydrogen chloride) | chlorination of the aromatic ring | -104.9 |
| CCc1nc(C#N)cc(OC(C)=O)n1 + O[N+](=O)[O-] (nitric acid) → CCc1nc(C#N)c([N+](=O)[O-])c(OC(C)=O)n1 + O (water) | nitration of the aromatic ring with nitric acid | -75.2 |
| CCc1nc(C(=O)O)cc(C(F)(F)F)n1 + CN (methylamine) → CCc1nc(C(=O)NC)cc(C(F)(F)F)n1 + O (water) | condensation of the acid with methylamine | -46.9 |
| CCc1nc(C(=O)O)cc(C(F)(F)F)n1 + C (methane) → CCc1nc(C)cc(C(F)(F)F)n1 + O=CO (formic acid) | exchange of groups with methane | 20.3 |